# Conformers, computed (isolated molecules, atoms numbered as in the SMILES, hydrogens last, from a machine-learned potential, ±0.4 kJ/mol)

## COc1ccc(NCC2(NO)CCCC2)cc1

conformer  shape                                                                                         relative energy (kJ/mol)
1          C1-O2-C3-C4 -1°; C5-C6-N7-C8 -161°; C6-N7-C8-C9 168°; N7-C8-C9-N10 -53°; C8-C9-N10-O11 -69°   0.00
2          C1-O2-C3-C4 179°; C5-C6-N7-C8 164°; C6-N7-C8-C9 -177°; N7-C8-C9-N10 63°; C8-C9-N10-O11 177°   2.95
3          C1-O2-C3-C4 1°; C5-C6-N7-C8 39°; C6-N7-C8-C9 65°; N7-C8-C9-N10 37°; C8-C9-N10-O11 47°         3.98
4          C1-O2-C3-C4 -180°; C5-C6-N7-C8 166°; C6-N7-C8-C9 174°; N7-C8-C9-N10 -62°; C8-C9-N10-O11 -58°  4.13
5          C1-O2-C3-C4 178°; C5-C6-N7-C8 33°; C6-N7-C8-C9 73°; N7-C8-C9-N10 -72°; C8-C9-N10-O11 -57°     6.76

## C#C/C=C/C=N\N

conformer  shape                                 relative energy (kJ/mol)
1          C3-C4-C5-N6 -174°; C5-N6-N7-H12 162°  0.00
2          C3-C4-C5-N6 28°; C5-N6-N7-H12 157°    7.16
3          C3-C4-C5-N6 67°; C5-N6-N7-H12 -28°    19.23

## C#C/C=C\C=N/N

conformer  shape                                 relative energy (kJ/mol)
1          C3-C4-C5-N6 172°; C5-N6-N7-H12 -162°  0.00
2          C3-C4-C5-N6 52°; C5-N6-N7-H12 -165°   12.30

## C#C/C=C\C=N\N

conformer  shape                                 relative energy (kJ/mol)
1          C3-C4-C5-N6 -179°; C5-N6-N7-H12 -28°  0.00
2          C3-C4-C5-N6 1°; C5-N6-N7-H12 -155°    22.47

## Oc1cocc1CCC[C@@H]1CCc2ccccc21

conformer  shape                                                                                          relative energy (kJ/mol)
1          H19-O1-C2-C3 -58°; C5-C6-C7-C8 122°; C6-C7-C8-C9 -63°; C7-C8-C9-C10 153°; C8-C9-C10-C11 54°    0.00
2          H19-O1-C2-C3 3°; C5-C6-C7-C8 112°; C6-C7-C8-C9 -64°; C7-C8-C9-C10 175°; C8-C9-C10-C11 -73°     7.54
3          H19-O1-C2-C3 -1°; C5-C6-C7-C8 -113°; C6-C7-C8-C9 55°; C7-C8-C9-C10 60°; C8-C9-C10-C11 176°     8.10
4          H19-O1-C2-C3 171°; C5-C6-C7-C8 107°; C6-C7-C8-C9 -64°; C7-C8-C9-C10 -179°; C8-C9-C10-C11 -62°  9.10
5          H19-O1-C2-C3 173°; C5-C6-C7-C8 105°; C6-C7-C8-C9 179°; C7-C8-C9-C10 -180°; C8-C9-C10-C11 -62°  10.08

## N#C[C@@H]1C[C@@H](C#N)C(=O)O1

conformer  shape                    relative energy (kJ/mol)
1          differs in other angles  0.00
2          differs in other angles  2.81